Calculated bond strengths (isolated molecules, 298.15 K, some bonds left out, machine-learned potential, ±0.4 kcal/mol)

CC(CS)C(=O)O

bond	radicals formed	bond dissociation enthalpy (kcal/mol)
O-H	CC(CS)C([O])=O + hydrogen atom, [H]	109.5
C-O	CC([C]=O)CS + hydroxyl radical, [OH]	109.2
C-H	[CH2]C(CS)C(=O)O + hydrogen atom, [H]	101.6
C-H	CC([CH]S)C(=O)O + hydrogen atom, [H]	94.0
C-C	C[CH]CS + O=[C]O	89.9
C-H	C[C](CS)C(=O)O + hydrogen atom, [H]	89.0
S-H	CC(C[S])C(=O)O + hydrogen atom, [H]	87.2
C-C	methyl radical, [CH3] + O=C(O)[CH]CS	83.1
C-C	C[CH]C(=O)O + [CH2]S	75.8
C-S	[CH2]C(C)C(=O)O + sulfanyl radical, [SH]	75.2

COC(=O)C(N)SC

bond	radicals formed	bond dissociation enthalpy (kcal/mol)
N-H	COC(=O)C([NH])SC + hydrogen atom, [H]	101.5
C-O	methoxy radical, C[O] + CSC(N)[C]=O	100.9
C-H	[CH2]OC(=O)C(N)SC + hydrogen atom, [H]	99.7
C-H	[CH2]SC(N)C(=O)OC + hydrogen atom, [H]	94.4
C-C	CO[C]=O + CS[CH]N	83.5
C-H	COC(=O)[C](N)SC + hydrogen atom, [H]	79.9
C-S	COC(=O)C(N)[S] + methyl radical, [CH3]	75.4
C-N	COC(=O)[CH]SC + amino radical, [NH2]	74.1
C-S	COC(=O)[CH]N + C[S]	54.7

C#CCC(C)(C)Cl

bond	radicals formed	bond dissociation enthalpy (kcal/mol)
C-H	[C]#CCC(C)(C)Cl + hydrogen atom, [H]	133.4
C-C	[C]#C + [CH2]C(C)(C)Cl	124.9
C-H	C#CCC([CH2])(C)Cl + hydrogen atom, [H]	102.1
C-H	C#C[CH]C(C)(C)Cl + hydrogen atom, [H]	90.1
C-C	C#CC[C](C)Cl + methyl radical, [CH3]	89.2
C-Cl	C#CC[C](C)C + chlorine atom, [Cl]	85.8
C-C	C#C[CH2] + C[C](C)Cl	76.4

C#Cc1cscc1C=O

bond	radicals formed	bond dissociation enthalpy (kcal/mol)
C-C	[C]#C + O=Cc1[c]csc1	142.6
C-H	[C]#Cc1cscc1C=O + hydrogen atom, [H]	130.7
C-H	C#Cc1cs[c]c1C=O + hydrogen atom, [H]	119.7
C-H	C#Cc1[c]scc1C=O + hydrogen atom, [H]	119.0
C-C	C#Cc1[c]csc1 + formyl radical, [CH]=O	101.9
C-H	C#Cc1cscc1[C]=O + hydrogen atom, [H]	91.4

C=CC[SiH2]OC

bond	radicals formed	bond dissociation enthalpy (kcal/mol)
O-Si	C=CC[SiH2] + methoxy radical, C[O]	115.2
C-H	[CH]=CC[SiH2]OC + hydrogen atom, [H]	111.4
C-H	C=[C]C[SiH2]OC + hydrogen atom, [H]	106.7
C-C	vinyl radical, [CH]=C + [CH2][SiH2]OC	98.9
C-H	[CH2]O[SiH2]CC=C + hydrogen atom, [H]	96.6
C-O	C=CC[SiH2][O] + methyl radical, [CH3]	93.9
Si-H	C=CC[SiH]OC + hydrogen atom, [H]	93.2
C-H	C=C[CH][SiH2]OC + hydrogen atom, [H]	86.6
C-Si	allyl radical, [CH2]C=C + CO[SiH2]	75.7

CSC1C=CCC1

bond	radicals formed	bond dissociation enthalpy (kcal/mol)
C-H	CSC1[C]=CCC1 + hydrogen atom, [H]	114.9
C-H	CSC1C=[C]CC1 + hydrogen atom, [H]	113.6
C-H	CSC1[CH]CC=C1 + hydrogen atom, [H]	95.9
C-H	[CH2]SC1C=CCC1 + hydrogen atom, [H]	93.6
C-H	CSC1C=C[CH]C1 + hydrogen atom, [H]	84.3
C-H	CS[C]1C=CCC1 + hydrogen atom, [H]	80.8
C-S	methyl radical, [CH3] + [S]C1C=CCC1	73.9
C-S	C[S] + [CH]1C=CCC1	58.5

COc1ccn[nH]1

bond	radicals formed	bond dissociation enthalpy (kcal/mol)
C-H	COc1[c]cn[nH]1 + hydrogen atom, [H]	120.8
C-H	COc1c[c]n[nH]1 + hydrogen atom, [H]	116.5
C-O	methoxy radical, C[O] + [c]1ccn[nH]1	107.2
C-H	[CH2]Oc1ccn[nH]1 + hydrogen atom, [H]	99.0
N-H	COC1=CC=N[N]1 + hydrogen atom, [H]	95.4
C-O	methyl radical, [CH3] + [O]c1ccn[nH]1	54.9

CC(=O)CC=CC(F)F

bond	radicals formed	bond dissociation enthalpy (kcal/mol)
C-H	CC(=O)CC=[C]C(F)F + hydrogen atom, [H]	112.4
C-H	CC(=O)C[C]=CC(F)F + hydrogen atom, [H]	109.5
C-F	CC(=O)CC=C[CH]F + fluorine atom, [F]	106.1
C-C	[CH]=CCC(C)=O + F[CH]F	105.5
C-H	[CH2]C(=O)CC=CC(F)F + hydrogen atom, [H]	96.5
C-C	[CH2]C(C)=O + [CH]=CC(F)F	96.1
C-H	CC(=O)CC=C[C](F)F + hydrogen atom, [H]	91.4
C-C	methyl radical, [CH3] + O=[C]CC=CC(F)F	85.2
C-H	CC(=O)[CH]C=CC(F)F + hydrogen atom, [H]	81.7
C-C	acetyl radical, C[C]=O + [CH2]C=CC(F)F	69.0